Computed conformers (isolated molecules, atoms numbered as in the SMILES, hydrogens last, machine-learned potential, ±0.1 kcal/mol)

CC#C[C@@](N)(C#N)CBr:

{"conformer": "1", "shape": "C3-C4-N5-H13 176°; C3-C4-C8-Br9 180°", "delta_e_kcal_per_mol": 0.00}
{"conformer": "2", "shape": "C3-C4-N5-H13 56°; C3-C4-C8-Br9 63°", "delta_e_kcal_per_mol": 0.67}
{"conformer": "3", "shape": "C3-C4-N5-H13 165°; C3-C4-C8-Br9 -63°", "delta_e_kcal_per_mol": 1.45}
{"conformer": "4", "shape": "C3-C4-N5-H13 -53°; C3-C4-C8-Br9 178°", "delta_e_kcal_per_mol": 1.78}
{"conformer": "5", "shape": "C3-C4-N5-H13 68°; C3-C4-C8-Br9 -58°", "delta_e_kcal_per_mol": 2.16}

CC#C[C@@](N)(C#N)CC(F)(F)F:

{"conformer": "1", "shape": "C3-C4-N5-H16 54°; C3-C4-C8-C9 -173°; C4-C8-C9-F10 69°", "delta_e_kcal_per_mol": 0.00}
{"conformer": "2", "shape": "C3-C4-N5-H16 -57°; C3-C4-C8-C9 55°; C4-C8-C9-F10 -73°", "delta_e_kcal_per_mol": 0.22}
{"conformer": "3", "shape": "C3-C4-N5-H16 -52°; C3-C4-C8-C9 -50°; C4-C8-C9-F10 -168°", "delta_e_kcal_per_mol": 1.09}
{"conformer": "4", "shape": "C3-C4-N5-H16 -58°; C3-C4-C8-C9 59°; C4-C8-C9-F10 171°", "delta_e_kcal_per_mol": 2.11}
{"conformer": "5", "shape": "C3-C4-N5-H16 -172°; C3-C4-C8-C9 -176°; C4-C8-C9-F10 -174°", "delta_e_kcal_per_mol": 2.35}

CC#C[C@@](N)(C#N)CCCl:

{"conformer": "1", "shape": "C3-C4-N5-H14 55°; C3-C4-C8-C9 -61°; C4-C8-C9-Cl10 180°", "delta_e_kcal_per_mol": 0.00}
{"conformer": "2", "shape": "C3-C4-N5-H14 -56°; C3-C4-C8-C9 -176°; C4-C8-C9-Cl10 -179°", "delta_e_kcal_per_mol": 0.52}
{"conformer": "3", "shape": "C3-C4-N5-H14 48°; C3-C4-C8-C9 179°; C4-C8-C9-Cl10 178°", "delta_e_kcal_per_mol": 0.88}
{"conformer": "4", "shape": "C3-C4-N5-H14 -48°; C3-C4-C8-C9 63°; C4-C8-C9-Cl10 -177°", "delta_e_kcal_per_mol": 1.59}
{"conformer": "5", "shape": "C3-C4-N5-H14 67°; C3-C4-C8-C9 64°; C4-C8-C9-Cl10 -177°", "delta_e_kcal_per_mol": 1.61}

CC#C[C@@](N)(C#N)CCl:

{"conformer": "1", "shape": "C3-C4-N5-H13 58°; C3-C4-C8-Cl9 180°", "delta_e_kcal_per_mol": 0.00}
{"conformer": "2", "shape": "C3-C4-N5-H13 -61°; C3-C4-C8-Cl9 64°", "delta_e_kcal_per_mol": 0.76}
{"conformer": "3", "shape": "C3-C4-N5-H13 47°; C3-C4-C8-Cl9 -63°", "delta_e_kcal_per_mol": 1.50}
{"conformer": "4", "shape": "C3-C4-N5-H13 -171°; C3-C4-C8-Cl9 178°", "delta_e_kcal_per_mol": 1.78}
{"conformer": "5", "shape": "C3-C4-N5-H13 -47°; C3-C4-C8-Cl9 -57°", "delta_e_kcal_per_mol": 2.20}

CC#C[C@@](N)(C#N)CO:

{"conformer": "1", "shape": "C3-C4-N5-H13 -176°; C3-C4-C8-O9 180°; C4-C8-O9-H17 76°", "delta_e_kcal_per_mol": 0.00}
{"conformer": "2", "shape": "C3-C4-N5-H13 164°; C3-C4-C8-O9 62°; C4-C8-O9-H17 44°; hydrogen bond O9-H···N5 2.26 Å", "delta_e_kcal_per_mol": 0.64}
{"conformer": "3", "shape": "C3-C4-N5-H13 48°; C3-C4-C8-O9 62°; C4-C8-O9-H17 -68°", "delta_e_kcal_per_mol": 0.72}
{"conformer": "4", "shape": "C3-C4-N5-H13 74°; C3-C4-C8-O9 180°; C4-C8-O9-H17 -45°; hydrogen bond O9-H···N5 2.25 Å", "delta_e_kcal_per_mol": 0.83}
{"conformer": "5", "shape": "C3-C4-N5-H13 -43°; C3-C4-C8-O9 180°; C4-C8-O9-H17 -45°; hydrogen bond O9-H···N5 2.25 Å", "delta_e_kcal_per_mol": 0.85}

CC#C[C@@](N)(C#N)COC:

{"conformer": "1", "shape": "C3-C4-N5-H14 62°; C3-C4-C8-O9 178°; C4-C8-O9-C10 179°", "delta_e_kcal_per_mol": 0.00}
{"conformer": "2", "shape": "C3-C4-N5-H14 51°; C3-C4-C8-O9 66°; C4-C8-O9-C10 179°", "delta_e_kcal_per_mol": 1.08}
{"conformer": "3", "shape": "C3-C4-N5-H14 -48°; C3-C4-C8-O9 176°; C4-C8-O9-C10 175°", "delta_e_kcal_per_mol": 1.88}
{"conformer": "4", "shape": "C3-C4-N5-H14 166°; C3-C4-C8-O9 -64°; C4-C8-O9-C10 -179°", "delta_e_kcal_per_mol": 2.11}
{"conformer": "5", "shape": "C3-C4-N5-H14 167°; C3-C4-C8-O9 -76°; C4-C8-O9-C10 80°", "delta_e_kcal_per_mol": 2.98}